**Geometry (computed, isolated molecules, Å, at the energy minimum)**

Cc1ccc(S(=O)(=O)CC#N)cc1B(O)O, C9H10BNO4S

Rotational constants (GHz): 0.821, 0.297, 0.256

26
C9H10BNO4S
C -0.5556 0.6906 -3.1523
C -0.4302 0.5671 -1.6596
C -0.0772 1.7018 -0.9258
C 0.0465 1.6699 0.4551
C -0.1773 0.4651 1.1102
S -0.0165 0.3831 2.8520
O -0.6528 -0.8082 3.3248
O -0.3118 1.6632 3.4119
C 1.7463 0.0946 3.1106
C 2.5695 1.1560 2.5549
N 3.2062 1.9990 2.0866
C -0.5222 -0.6806 0.4018
C -0.6593 -0.6542 -0.9888
B -1.0820 -1.9869 -1.7107
O -0.8318 -3.2195 -1.1782
O -1.7383 -1.9423 -2.8996
H 0.0221 -0.0767 -3.6633
H -0.2081 1.6672 -3.4814
H -1.5904 0.5622 -3.4633
H 0.1011 2.6312 -1.4490
H 0.3048 2.5562 1.0166
H 1.8566 0.0400 4.1935
H 1.9971 -0.8669 2.6682
H -0.7238 -1.5825 0.9670
H -0.3261 -3.2043 -0.3663
H -1.9469 -2.8251 -3.2150

CP(C)[C@H]1C=C(C=O)C1, C7H11OP

Rotational constants (GHz): 3.246, 0.706, 0.691

20
C7H11OP
C 1.3881 -0.3094 2.3433
P 0.9469 -1.2932 0.8548
C 1.9370 -0.3857 -0.3984
C -0.7375 -0.6043 0.5412
C -0.9023 0.8561 0.1882
C -1.3905 0.5960 -1.0414
C -1.8246 1.4644 -2.1291
O -2.2618 1.0531 -3.1832
C -1.3284 -0.9057 -0.8814
H 2.4213 -0.5194 2.6175
H 0.7547 -0.6064 3.1785
H 1.2815 0.7637 2.1775
H 1.8100 0.6953 -0.3376
H 2.9876 -0.6276 -0.2392
H 1.6706 -0.7184 -1.4009
H -1.3767 -0.9433 1.3595
H -0.6981 1.7716 0.7269
H -1.7318 2.5479 -1.9360
H -2.2911 -1.4123 -0.8761
H -0.6549 -1.4225 -1.5641

C=CC[C@H](C#N)CC(C)=O, C8H11NO

Rotational constants (GHz): 1.652, 0.990, 0.730

21
C8H11NO
C -0.5971 -0.7275 -2.2711
C -0.1556 0.4191 -1.7558
C 1.2067 0.5892 -1.1613
C 1.1549 0.9265 0.3420
C 2.5219 1.0549 0.8526
N 3.6083 1.1278 1.2423
C 0.3832 -0.1254 1.1397
C -1.1151 0.1237 1.1312
C -1.9833 -1.0706 1.4077
O -1.5708 1.2288 0.9403
H -1.5875 -0.8103 -2.6945
H 0.0314 -1.6089 -2.2954
H -0.8076 1.2848 -1.7407
H 1.7840 -0.3275 -1.2950
H 1.7430 1.3899 -1.6731
H 0.6516 1.8848 0.4827
H 0.5968 -1.1287 0.7672
H 0.6886 -0.1103 2.1892
H -1.6248 -1.6075 2.2860
H -1.9150 -1.7524 0.5585
H -3.0137 -0.7605 1.5476